Distorted molecules: computed positions (Å) and forces (eV/Å, ±0.009); atoms in the order of the SMILES, hydrogens last

CO/C(COC(C)=O)=N/Cc1ccco1

Energy above the relaxed shape: 4.708 eV

Positions:
C1 -0.946 2.952 2.111
O2 -1.849 2.199 1.110
C3 -1.418 0.937 0.976
C4 -2.345 0.220 -0.079
O5 -1.585 -0.441 -0.859
C6 -0.638 0.120 -1.817
C7 -0.122 -0.829 -2.829
O8 -0.504 1.246 -1.711
N9 -0.509 0.477 1.606
C10 -0.167 -0.868 1.546
C11 1.142 -1.005 0.549
C12 1.916 -0.156 -0.134
C13 2.937 -1.042 -0.633
C14 2.655 -2.306 -0.473
O15 1.434 -2.382 0.304
H16 -1.518 3.918 2.056
H17 -0.010 3.098 1.904
H18 -0.988 2.411 3.199
H19 -2.701 1.048 -0.682
H20 -2.929 -0.433 0.476
H21 0.516 -1.666 -2.189
H22 -0.891 -1.372 -3.327
H23 0.792 -0.309 -3.415
H24 -0.933 -1.526 1.081
H25 0.187 -1.220 2.548
H26 1.980 0.871 0.066
H27 3.682 -0.509 -1.147
H28 3.016 -3.149 -0.599

Forces:
C1 -8.157 -0.958 2.854
O2 2.699 1.111 1.761
C3 -5.243 1.550 -2.953
C4 1.102 5.667 2.538
O5 4.882 -6.797 -5.994
C6 -3.530 -3.881 1.818
C7 4.868 -1.266 1.867
O8 1.651 5.835 -0.365
N9 3.494 -0.352 2.956
C10 2.946 -1.866 -1.815
C11 -3.882 -2.621 1.972
C12 0.454 -2.114 1.463
C13 0.494 3.092 -1.470
C14 -5.678 5.576 3.069
O15 1.461 2.666 -0.533
H16 0.820 -0.833 0.693
H17 5.221 0.189 -2.040
H18 -0.204 1.403 -2.778
H19 -1.618 0.312 0.637
H20 -1.975 -0.900 0.505
H21 -1.745 1.855 -1.447
H22 -0.324 -0.009 -0.739
H23 -2.764 -1.090 0.873
H24 0.474 0.156 0.629
H25 -0.517 0.091 -0.902
H26 -0.027 1.114 -0.276
H27 1.457 -0.441 -0.735
H28 3.641 -7.492 -1.590

CC(=O)N(C)CN

Energy above the relaxed shape: 5.693 eV

Positions:
C1 -1.872 1.256 -0.415
C2 -1.149 -0.120 -0.277
O3 -1.616 -1.120 -0.825
N4 -0.027 0.073 0.580
C5 0.876 1.068 0.547
C6 0.787 -1.455 0.573
N7 1.311 -1.825 -0.714
H8 -2.765 1.103 -1.090
H9 -2.061 1.824 0.338
H10 -1.070 1.784 -1.069
H11 1.581 1.036 -0.042
H12 1.190 0.883 1.722
H13 0.085 1.926 0.922
H14 1.459 -1.336 1.363
H15 -0.032 -2.142 0.949
H16 1.886 -1.262 -0.858
H17 0.727 -2.052 -1.375

Forces:
C1 2.001 -3.795 -7.985
C2 -0.997 2.271 0.670
O3 1.506 0.842 1.298
N4 -2.383 -9.779 -2.717
C5 -7.983 3.791 12.775
C6 -4.540 0.428 -0.942
N7 -7.006 -8.602 9.316
H8 0.936 0.221 0.953
H9 -1.068 3.128 5.087
H10 -1.536 -0.281 0.866
H11 6.885 0.686 -6.331
H12 0.946 1.075 -2.711
H13 2.953 -0.372 -2.098
H14 1.570 0.254 0.665
H15 1.027 0.737 -0.796
H16 11.646 10.558 -4.093
H17 -3.958 -1.161 -3.955